Computed geometry (isolated molecules, Å, at the energy minimum)

**O=C(Oc1ccccc1)[C@@H]1CSc2ccccc2C1, C16H14O2S**

33
C16H14O2S
H 3.205 -0.990 -0.247
C 0.861 0.116 1.061
H 5.011 3.598 0.176
H 2.562 3.187 0.356
O 1.384 0.918 0.097
C 3.611 0.007 -0.160
O 1.512 -0.447 1.896
H -2.175 -1.149 -2.696
H -4.569 -1.409 -3.228
C 4.623 2.594 0.084
H -6.252 -1.259 -1.401
C -0.985 -0.733 -0.361
H -1.016 1.062 0.819
C -4.257 -1.237 -2.208
S -3.048 -0.473 2.112
H 5.646 -0.594 -0.430
C -4.782 -0.933 0.116
C 5.486 1.527 -0.137
H -0.535 -0.240 -1.222
C -5.198 -1.152 -1.185
C 3.253 2.375 0.188
C -1.255 -0.632 2.123
H -5.509 -0.871 0.916
C -2.912 -1.093 -1.905
C 4.978 0.237 -0.258
C -0.638 0.041 0.910
H 6.549 1.698 -0.216
H -0.924 -0.162 3.047
C -2.469 -0.869 -0.599
C 2.768 1.084 0.064
C -3.423 -0.792 0.420
H -0.535 -1.728 -0.291
H -0.966 -1.681 2.160

Rotational constants (GHz): 0.931, 0.149, 0.137

**CC(C)c1nc(C(F)(F)F)co1, C7H8F3NO**

20
C7H8F3NO
C 0.949 1.533 1.810
H 1.841 1.866 2.337
H 1.936 1.833 -0.768
C -1.497 -1.156 -0.724
C -1.648 0.111 -1.155
C 1.319 0.459 0.788
H 3.241 1.307 0.297
H -2.361 0.617 -1.776
C 2.340 0.982 -0.221
O -0.622 0.841 -0.639
F -1.695 -3.306 -1.624
H 1.731 -0.407 1.305
H 2.615 0.211 -0.939
F -3.377 -1.968 -1.808
C -2.363 -2.328 -1.011
H 0.239 1.153 2.543
H 0.504 2.395 1.315
N -0.370 -1.250 0.076
F -2.888 -2.846 0.101
C 0.106 -0.048 0.092

Rotational constants (GHz): 2.306, 0.465, 0.456

**Nc1ccc([C@@H](Cl)CCC(F)F)cc1, C10H12ClF2N**

26
C10H12ClF2N
C -0.197 1.333 -0.817
H 2.407 0.179 2.967
H 0.661 1.987 -0.735
H 3.152 -0.845 0.125
F 1.564 -1.439 3.752
C -1.469 1.874 -0.754
H 1.287 -1.704 -1.241
H 0.466 -0.627 1.582
N -3.877 1.596 -0.765
Cl 2.326 0.030 -2.410
H -1.596 2.939 -0.605
H -1.009 -1.909 -1.297
C -2.598 1.057 -0.885
C 2.156 -0.421 0.248
C -0.007 -0.036 -1.011
F 3.440 -1.482 2.633
H 1.333 -2.135 1.292
C -1.132 -0.844 -1.141
C 1.456 -1.061 1.440
H -3.944 2.571 -1.002
C 2.228 -0.866 2.713
C 1.365 -0.638 -1.034
H -3.274 -0.959 -1.179
H -4.601 1.058 -1.210
C -2.413 -0.311 -1.077
H 2.277 0.652 0.411

Rotational constants (GHz): 0.731, 0.327, 0.249